Isomers, computed (gas phase, 298.15 K)

**C4H9BrO2S (±0.8 kJ/mol)**

isomer: enthalpy above the lowest of these (kJ/mol)
- CS[C@H](O)[C@@H](O)CBr: 0
- CS[C@H](O)[C@H](O)CBr: 2

**C10H15N3O2 (±3 kJ/mol)**

- Nc1ccc([C@H](N)C(=O)NCCO)cc1: 0
- NC[C@H](N)C(=O)NCOc1ccccc1: 29
- COc1ccc(CNC(=O)C(N)N)cc1: 40

**C11H22BNO3 (±1.1 kJ/mol)**

- CCO[C@H]1C[C@H]2CCNC[C@@H]2[C@@H](B(O)O)C1: 0
- CCO[C@H]1C[C@H]2CCNC[C@H]2[C@@H](B(O)O)C1: 2
- CCO[C@H]1C[C@H]2CCNC[C@H]2[C@H](B(O)O)C1: 3
- CCO[C@H]1C[C@H]2CCNC[C@@H]2[C@H](B(O)O)C1: 7

**C11H16O6S (±1.2 kJ/mol)**

- CCO[C@]1(C#CO)O[C@]2(C)CO[C@@H]2[C@@H]1S(C)(=O)=O: 0
- CCO[C@]1(C#CO)O[C@@]2(C)CO[C@H]2[C@H]1S(C)(=O)=O: 10
- CCO[C@]1(C#CO)O[C@@]2(C)CO[C@H]2[C@@H]1S(C)(=O)=O: 12
- CCO[C@]1(C#CO)O[C@]2(C)CO[C@H]2[C@@H]1S(C)(=O)=O: 178